Isomers, calculated (isolated molecules, 298.15 K, ±1.4 kJ/mol)

C4H7NO2S

{"isomer": "NC1=CCCS1(=O)=O", "enthalpy_above_the_lowest_of_these_kj_per_mol": 0.0}
{"isomer": "O=C(O)C[N@@]1C[C@H]1S", "enthalpy_above_the_lowest_of_these_kj_per_mol": 9.6}
{"isomer": "CS(=O)(=O)/C=C/C=N", "enthalpy_above_the_lowest_of_these_kj_per_mol": 60.2}
{"isomer": "O=[N+]([O-])C/C=C/CS", "enthalpy_above_the_lowest_of_these_kj_per_mol": 238.8}

C16H27F3N2O

{"isomer": "CC(=O)N[C@@]12N[C@@](C)(C(F)(F)F)C[C@H]1CCCC[C@H]2C(C)C", "enthalpy_above_the_lowest_of_these_kj_per_mol": 0.0}
{"isomer": "CC(=O)N[C@@]12N[C@@](C)(C(F)(F)F)C[C@H]1CCCC[C@@H]2C(C)C", "enthalpy_above_the_lowest_of_these_kj_per_mol": 0.4}
{"isomer": "CC(=O)N[C@@]12N[C@@](C)(C(F)(F)F)C[C@@H]1CCCC[C@H]2C(C)C", "enthalpy_above_the_lowest_of_these_kj_per_mol": 0.9}
{"isomer": "CC(=O)N[C@@]12N[C@](C)(C(F)(F)F)C[C@@H]1CCCC[C@@H]2C(C)C", "enthalpy_above_the_lowest_of_these_kj_per_mol": 3.5}

C15H30F3N3OSi

{"isomer": "C[Si](C)(C)[C@@H]1[C@@H](CN)[C@H]([C@@H](N)OC2CC2)C[C@]1(CN)C(F)(F)F", "enthalpy_above_the_lowest_of_these_kj_per_mol": 0.0}
{"isomer": "C[Si](C)(C)[C@@H]1[C@@H](CN)[C@H]([C@H](N)OC2CC2)C[C@]1(CN)C(F)(F)F", "enthalpy_above_the_lowest_of_these_kj_per_mol": 2.1}
{"isomer": "C[Si](C)(C)[C@@H]1[C@@H](CN)[C@@H]([C@H](N)OC2CC2)C[C@]1(CN)C(F)(F)F", "enthalpy_above_the_lowest_of_these_kj_per_mol": 9.2}
{"isomer": "C[Si](C)(C)[C@@H]1[C@@H](CN)[C@@H]([C@H](N)OC2CC2)C[C@@]1(CN)C(F)(F)F", "enthalpy_above_the_lowest_of_these_kj_per_mol": 9.8}